Bond lengths and angles, computed (gas phase, atoms numbered as in the SMILES, hydrogens last)

C#CN(C(=O)c1nnc(/C(O)=N/O)s1)[C@@H]1C[C@@H](C)CCC[C@@H]1OC

{"bond": "C1#C2", "length_angstrom": 1.203}
{"bond": "C2-N3", "length_angstrom": 1.355}
{"bond": "N3-C4", "length_angstrom": 1.370}
{"bond": "C4=O5", "length_angstrom": 1.219}
{"bond": "C4-C6", "length_angstrom": 1.491}
{"bond": "C6:N7", "length_angstrom": 1.302}
{"bond": "N7:N8", "length_angstrom": 1.360}
{"bond": "N8:C9", "length_angstrom": 1.309}
{"bond": "C9-C10", "length_angstrom": 1.461}
{"bond": "C10-O11", "length_angstrom": 1.335}
{"bond": "C10=N12", "length_angstrom": 1.278}
{"bond": "N12-O13", "length_angstrom": 1.390}
{"bond": "C9:S14", "length_angstrom": 1.707}
{"bond": "N3-C15", "length_angstrom": 1.486}
{"bond": "C15-C16", "length_angstrom": 1.526}
{"bond": "C16-C17", "length_angstrom": 1.534}
{"bond": "C17-C18", "length_angstrom": 1.525}
{"bond": "C17-C19", "length_angstrom": 1.533}
{"bond": "C19-C20", "length_angstrom": 1.529}
{"bond": "C20-C21", "length_angstrom": 1.527}
{"bond": "C21-C22", "length_angstrom": 1.524}
{"bond": "C22-O23", "length_angstrom": 1.419}
{"bond": "O23-C24", "length_angstrom": 1.409}
{"bond": "S14:C6", "length_angstrom": 1.726}
{"bond": "C22-C15", "length_angstrom": 1.529}

{"angle": "C1-C2-N3", "value_degrees": 176.4}
{"angle": "C2-N3-C4", "value_degrees": 123.3}
{"angle": "C2-N3-C15", "value_degrees": 119.5}
{"angle": "C4-N3-C15", "value_degrees": 116.7}
{"angle": "N3-C4-O5", "value_degrees": 122.4}
{"angle": "N3-C4-C6", "value_degrees": 119.0}
{"angle": "O5-C4-C6", "value_degrees": 118.6}
{"angle": "C4-C6-N7", "value_degrees": 126.7}
{"angle": "C4-C6-S14", "value_degrees": 118.0}
{"angle": "N7-C6-S14", "value_degrees": 115.1}
{"angle": "C6-N7-N8", "value_degrees": 111.6}
{"angle": "N7-N8-C9", "value_degrees": 112.3}
{"angle": "N8-C9-C10", "value_degrees": 119.0}
{"angle": "N8-C9-S14", "value_degrees": 115.1}

C#CN(C(=O)c1nnc(/C(O)=N/O)s1)[C@@H]1C[C@H](C)CCC[C@@H]1OC

{"bond": "C1#C2", "length_angstrom": 1.204}
{"bond": "C2-N3", "length_angstrom": 1.357}
{"bond": "N3-C4", "length_angstrom": 1.382}
{"bond": "C4=O5", "length_angstrom": 1.213}
{"bond": "C4-C6", "length_angstrom": 1.496}
{"bond": "C6:N7", "length_angstrom": 1.303}
{"bond": "N7:N8", "length_angstrom": 1.363}
{"bond": "N8:C9", "length_angstrom": 1.306}
{"bond": "C9-C10", "length_angstrom": 1.462}
{"bond": "C10-O11", "length_angstrom": 1.331}
{"bond": "C10=N12", "length_angstrom": 1.283}
{"bond": "N12-O13", "length_angstrom": 1.407}
{"bond": "C9:S14", "length_angstrom": 1.715}
{"bond": "N3-C15", "length_angstrom": 1.482}
{"bond": "C15-C16", "length_angstrom": 1.523}
{"bond": "C16-C17", "length_angstrom": 1.535}
{"bond": "C17-C18", "length_angstrom": 1.525}
{"bond": "C17-C19", "length_angstrom": 1.532}
{"bond": "C19-C20", "length_angstrom": 1.525}
{"bond": "C20-C21", "length_angstrom": 1.527}
{"bond": "C21-C22", "length_angstrom": 1.526}
{"bond": "C22-O23", "length_angstrom": 1.420}
{"bond": "O23-C24", "length_angstrom": 1.410}
{"bond": "S14:C6", "length_angstrom": 1.719}
{"bond": "C22-C15", "length_angstrom": 1.536}

{"angle": "C1-C2-N3", "value_degrees": 178.7}
{"angle": "C2-N3-C4", "value_degrees": 114.7}
{"angle": "C2-N3-C15", "value_degrees": 118.8}
{"angle": "C4-N3-C15", "value_degrees": 123.8}
{"angle": "N3-C4-O5", "value_degrees": 122.6}
{"angle": "N3-C4-C6", "value_degrees": 119.9}
{"angle": "O5-C4-C6", "value_degrees": 117.5}
{"angle": "C4-C6-N7", "value_degrees": 128.6}
{"angle": "C4-C6-S14", "value_degrees": 116.5}
{"angle": "N7-C6-S14", "value_degrees": 114.7}
{"angle": "C6-N7-N8", "value_degrees": 112.5}
{"angle": "N7-N8-C9", "value_degrees": 111.5}
{"angle": "N8-C9-C10", "value_degrees": 122.5}
{"angle": "N8-C9-S14", "value_degrees": 115.3}

C#CN(C(C)=O)c1c([N+](=O)[O-])n[nH]c1C(C)C

{"bond": "C1#C2", "length_angstrom": 1.204}
{"bond": "C2-N3", "length_angstrom": 1.353}
{"bond": "N3-C4", "length_angstrom": 1.402}
{"bond": "C4-C5", "length_angstrom": 1.500}
{"bond": "C4=O6", "length_angstrom": 1.209}
{"bond": "N3-C7", "length_angstrom": 1.411}
{"bond": "C7:C8", "length_angstrom": 1.410}
{"bond": "C8-N9", "length_angstrom": 1.446}
{"bond": "N9=O10", "length_angstrom": 1.227}
{"bond": "N9-O11", "length_angstrom": 1.216}
{"bond": "C8:N12", "length_angstrom": 1.319}
{"bond": "N12:N13", "length_angstrom": 1.338}
{"bond": "N13:C14", "length_angstrom": 1.354}
{"bond": "C14-C15", "length_angstrom": 1.492}
{"bond": "C15-C16", "length_angstrom": 1.529}
{"bond": "C15-C17", "length_angstrom": 1.527}
{"bond": "C14:C7", "length_angstrom": 1.379}

{"angle": "C1-C2-N3", "value_degrees": 178.5}
{"angle": "C2-N3-C4", "value_degrees": 122.2}
{"angle": "C2-N3-C7", "value_degrees": 118.4}
{"angle": "C4-N3-C7", "value_degrees": 119.1}
{"angle": "N3-C4-C5", "value_degrees": 115.3}
{"angle": "N3-C4-O6", "value_degrees": 120.1}
{"angle": "C5-C4-O6", "value_degrees": 124.6}
{"angle": "N3-C7-C8", "value_degrees": 129.6}
{"angle": "N3-C7-C14", "value_degrees": 126.0}
{"angle": "C8-C7-C14", "value_degrees": 104.5}
{"angle": "C7-C8-N9", "value_degrees": 127.7}
{"angle": "C7-C8-N12", "value_degrees": 112.7}
{"angle": "N9-C8-N12", "value_degrees": 119.7}
{"angle": "C8-N9-O10", "value_degrees": 115.7}

C#CN(C(C)=O)c1nnc(NN)s1

{"bond": "C1#C2", "length_angstrom": 1.201}
{"bond": "C2-N3", "length_angstrom": 1.358}
{"bond": "N3-C4", "length_angstrom": 1.400}
{"bond": "C4-C5", "length_angstrom": 1.498}
{"bond": "C4=O6", "length_angstrom": 1.210}
{"bond": "N3-C7", "length_angstrom": 1.407}
{"bond": "C7:N8", "length_angstrom": 1.290}
{"bond": "N8:N9", "length_angstrom": 1.380}
{"bond": "N9:C10", "length_angstrom": 1.298}
{"bond": "C10-N11", "length_angstrom": 1.377}
{"bond": "N11-N12", "length_angstrom": 1.415}
{"bond": "C10:S13", "length_angstrom": 1.741}
{"bond": "S13:C7", "length_angstrom": 1.736}

{"angle": "C1-C2-N3", "value_degrees": 178.8}
{"angle": "C2-N3-C4", "value_degrees": 120.9}
{"angle": "C2-N3-C7", "value_degrees": 117.6}
{"angle": "C4-N3-C7", "value_degrees": 121.4}
{"angle": "N3-C4-C5", "value_degrees": 115.8}
{"angle": "N3-C4-O6", "value_degrees": 120.0}
{"angle": "C5-C4-O6", "value_degrees": 124.2}
{"angle": "N3-C7-N8", "value_degrees": 120.8}
{"angle": "N3-C7-S13", "value_degrees": 123.3}
{"angle": "N8-C7-S13", "value_degrees": 115.9}
{"angle": "C7-N8-N9", "value_degrees": 112.1}
{"angle": "N8-N9-C10", "value_degrees": 111.7}
{"angle": "N9-C10-N11", "value_degrees": 123.2}
{"angle": "N9-C10-S13", "value_degrees": 115.5}

C#CN([C@@H](CO)C(C)C)S(=O)(=O)c1nnns1

{"bond": "C1#C2", "length_angstrom": 1.204}
{"bond": "C2-N3", "length_angstrom": 1.351}
{"bond": "N3-C4", "length_angstrom": 1.485}
{"bond": "C4-C5", "length_angstrom": 1.519}
{"bond": "C5-O6", "length_angstrom": 1.416}
{"bond": "C4-C7", "length_angstrom": 1.531}
{"bond": "C7-C8", "length_angstrom": 1.524}
{"bond": "C7-C9", "length_angstrom": 1.527}
{"bond": "N3-S10", "length_angstrom": 1.646}
{"bond": "S10=O11", "length_angstrom": 1.418}
{"bond": "S10=O12", "length_angstrom": 1.415}
{"bond": "S10-C13", "length_angstrom": 1.766}
{"bond": "C13:N14", "length_angstrom": 1.306}
{"bond": "N14:N15", "length_angstrom": 1.354}
{"bond": "N15:N16", "length_angstrom": 1.282}
{"bond": "N16:S17", "length_angstrom": 1.673}
{"bond": "S17:C13", "length_angstrom": 1.690}

{"angle": "C1-C2-N3", "value_degrees": 178.3}
{"angle": "C2-N3-C4", "value_degrees": 119.1}
{"angle": "C2-N3-S10", "value_degrees": 118.0}
{"angle": "C4-N3-S10", "value_degrees": 121.1}
{"angle": "N3-C4-C5", "value_degrees": 109.5}
{"angle": "N3-C4-C7", "value_degrees": 109.7}
{"angle": "C5-C4-C7", "value_degrees": 113.0}
{"angle": "C4-C5-O6", "value_degrees": 108.0}
{"angle": "C4-C7-C8", "value_degrees": 111.0}
{"angle": "C4-C7-C9", "value_degrees": 111.0}
{"angle": "C8-C7-C9", "value_degrees": 110.1}
{"angle": "N3-S10-O11", "value_degrees": 107.2}
{"angle": "N3-S10-O12", "value_degrees": 107.2}
{"angle": "N3-S10-C13", "value_degrees": 103.1}

C#CN(C(F)(F)F)[C@@]1(Cc2nnns2)[C@@H](NN)[C@@]1(CC)SC

{"bond": "C1#C2", "length_angstrom": 1.204}
{"bond": "C2-N3", "length_angstrom": 1.355}
{"bond": "N3-C4", "length_angstrom": 1.412}
{"bond": "C4-F5", "length_angstrom": 1.322}
{"bond": "C4-F6", "length_angstrom": 1.329}
{"bond": "C4-F7", "length_angstrom": 1.351}
{"bond": "N3-C8", "length_angstrom": 1.446}
{"bond": "C8-C9", "length_angstrom": 1.522}
{"bond": "C9-C10", "length_angstrom": 1.498}
{"bond": "C10:N11", "length_angstrom": 1.313}
{"bond": "N11:N12", "length_angstrom": 1.352}
{"bond": "N12:N13", "length_angstrom": 1.280}
{"bond": "N13:S14", "length_angstrom": 1.675}
{"bond": "C8-C15", "length_angstrom": 1.510}
{"bond": "C15-N16", "length_angstrom": 1.427}
{"bond": "N16-N17", "length_angstrom": 1.425}
{"bond": "C15-C18", "length_angstrom": 1.508}
{"bond": "C18-C19", "length_angstrom": 1.514}
{"bond": "C19-C20", "length_angstrom": 1.523}
{"bond": "C18-S21", "length_angstrom": 1.795}
{"bond": "S21-C22", "length_angstrom": 1.803}
{"bond": "C18-C8", "length_angstrom": 1.537}
{"bond": "S14:C10", "length_angstrom": 1.693}

{"angle": "C1-C2-N3", "value_degrees": 179.2}
{"angle": "C2-N3-C4", "value_degrees": 115.5}
{"angle": "C2-N3-C8", "value_degrees": 119.0}
{"angle": "C4-N3-C8", "value_degrees": 118.9}
{"angle": "N3-C4-F5", "value_degrees": 111.4}
{"angle": "N3-C4-F6", "value_degrees": 110.2}
{"angle": "N3-C4-F7", "value_degrees": 112.9}
{"angle": "F5-C4-F6", "value_degrees": 109.4}
{"angle": "F5-C4-F7", "value_degrees": 106.5}
{"angle": "F6-C4-F7", "value_degrees": 106.3}
{"angle": "N3-C8-C9", "value_degrees": 113.9}
{"angle": "N3-C8-C15", "value_degrees": 116.4}
{"angle": "N3-C8-C18", "value_degrees": 117.7}
{"angle": "C9-C8-C15", "value_degrees": 117.4}